Heats of reaction, computed (gas phase, 298.15 K, ±2 kJ/mol):

| reaction | type | heat of reaction (kJ/mol) | Gibbs energy of reaction (kJ/mol) |
| --- | --- | --- | --- |
| NCC1C=CCOO1 + hydrogen chloride (Cl) = NCC1CC(Cl)COO1 | addition of hydrogen chloride to the C=C bond | -68.8 | -23.2 |
| NCC1C=CCOO1 + water (O) = NCC1OOCCC1O | addition of water to the C=C bond | -55.0 | -4.9 |
| NCC1C=CCOO1 + hydrogen ([H][H]) = NCC1CCCOO1 | hydrogenation of the C=C bond | -120.4 | -82.1 |
| NCC1C=CCOO1 + chlorine (ClCl) = NCC1(Cl)C=CCOO1 + hydrogen chloride (Cl) | chlorination of a saturated carbon | -139.1 | -135.5 |
| NCC1C=CCOO1 + hydrogen chloride (Cl) = NCC1OOCCC1Cl | addition of hydrogen chloride to the C=C bond | -66.1 | -20.3 |
| NCC1C=CCOO1 + methane (C) = CC1C=CCOO1 + methylamine (CN) | exchange of groups with methane | 20.3 | 12.1 |
| NCC1C=CCOO1 + bromine (BrBr) = NCC1OOCC(Br)C1Br | addition of bromine to the C=C bond | -115.5 | -65.8 |
| NCC1C=CCOO1 + water (O) = NCC1CC(O)COO1 | addition of water to the C=C bond | -49.7 | -1.2 |
| O=[N+]([O-])C1C=CCOO1 + chlorine (ClCl) = O=[N+]([O-])C1(Cl)C=CCOO1 + hydrogen chloride (Cl) | chlorination of a saturated carbon | -95.9 | -93.0 |
| O=[N+]([O-])C1C=CCOO1 + bromine (BrBr) = O=[N+]([O-])C1OOCC(Br)C1Br | addition of bromine to the C=C bond | -99.1 | -49.5 |
| O=[N+]([O-])C1C=CCOO1 + hydrogen chloride (Cl) = O=[N+]([O-])C1OOCCC1Cl | addition of hydrogen chloride to the C=C bond | -48.4 | -3.0 |
| O=[N+]([O-])C1C=CCOO1 + 3 hydrogen ([H][H]) = NC1C=CCOO1 + 2 water (O) | reduction of the nitro group with hydrogen | -471.9 | -457.0 |
| O=[N+]([O-])C1C=CCOO1 + water (O) = O=[N+]([O-])C1CC(O)COO1 | addition of water to the C=C bond | -47.8 | 2.3 |
| O=[N+]([O-])C1C=CCOO1 + hydrogen ([H][H]) = O=[N+]([O-])C1CCCOO1 | hydrogenation of the C=C bond | -125.8 | -87.9 |
| O=[N+]([O-])C1C=CCOO1 + hydrogen bromide (Br) = O=[N+]([O-])C1CC(Br)COO1 | addition of hydrogen bromide to the C=C bond | -61.4 | -14.2 |
| O=[N+]([O-])C1C=CCOO1 + hydrogen chloride (Cl) = O=[N+]([O-])C1CC(Cl)COO1 | addition of hydrogen chloride to the C=C bond | -63.9 | -17.6 |
| OC1C=CCOO1 + chlorine (ClCl) = OC1(Cl)C=CCOO1 + hydrogen chloride (Cl) | chlorination of a saturated carbon | -129.2 | -126.4 |
| OC1C=CCOO1 = O=C1C=CCOO1 + hydrogen ([H][H]) | loss of hydrogen from the alcohol | 38.0 | 0.9 |
| OC1C=CCOO1 + hydrogen chloride (Cl) = OC1CC(Cl)COO1 | addition of hydrogen chloride to the C=C bond | -67.4 | -21.9 |
| OC1C=CCOO1 + hydrogen bromide (Br) = OC1OOCCC1Br | addition of hydrogen bromide to the C=C bond | -70.3 | -23.1 |
| OC1C=CCOO1 + hydrogen ([H][H]) = OC1CCCOO1 | hydrogenation of the C=C bond | -123.1 | -85.6 |
| OC1C=CCOO1 + chlorine (ClCl) = OC1C=CC(Cl)OO1 + hydrogen chloride (Cl) | chlorination of a saturated carbon | -126.5 | -124.7 |
| OC1C=CCOO1 + water (O) = OC1COOC(O)C1 | addition of water to the C=C bond | -54.3 | -4.5 |
| OC1C=CCOO1 + hydrogen chloride (Cl) = OC1OOCCC1Cl | addition of hydrogen chloride to the C=C bond | -62.3 | -16.6 |
| SC1C=CCOO1 + water (O) = OC1COOC(S)C1 | addition of water to the C=C bond | -47.5 | 1.0 |
| SC1C=CCOO1 + water (O) = OC1CCOOC1S | addition of water to the C=C bond | -52.1 | -3.3 |
| SC1C=CCOO1 + hydrogen chloride (Cl) = SC1CC(Cl)COO1 | addition of hydrogen chloride to the C=C bond | -66.2 | -20.8 |
| SC1C=CCOO1 + chlorine (ClCl) = SC1(Cl)C=CCOO1 + hydrogen chloride (Cl) | chlorination of a saturated carbon | -118.9 | -116.1 |
| SC1C=CCOO1 + chlorine (ClCl) = SC1C=CC(Cl)OO1 + hydrogen chloride (Cl) | chlorination of a saturated carbon | -128.3 | -126.4 |
| SC1C=CCOO1 + hydrogen bromide (Br) = SC1CC(Br)COO1 | addition of hydrogen bromide to the C=C bond | -74.7 | -29.2 |
| SC1C=CCOO1 + bromine (BrBr) = SC1OOCC(Br)C1Br | addition of bromine to the C=C bond | -114.1 | -64.4 |
| SC1C=CCOO1 + hydrogen bromide (Br) = SC1OOCCC1Br | addition of hydrogen bromide to the C=C bond | -69.3 | -22.0 |
| [SiH3]C1C=CCOO1 + water (O) = OC1CCOOC1[SiH3] | addition of water to the C=C bond | -47.2 | 2.1 |
| [SiH3]C1C=CCOO1 + hydrogen chloride (Cl) = [SiH3]C1CC(Cl)COO1 | addition of hydrogen chloride to the C=C bond | -65.6 | -20.2 |
| [SiH3]C1C=CCOO1 + chlorine (ClCl) = [SiH3]C1C=CC(Cl)OO1 + hydrogen chloride (Cl) | chlorination of a saturated carbon | -131.6 | -129.8 |
| [SiH3]C1C=CCOO1 + water (O) = OC1COOC([SiH3])C1 | addition of water to the C=C bond | -41.7 | 5.5 |
| [SiH3]C1C=CCOO1 + hydrogen bromide (Br) = [SiH3]C1OOCCC1Br | addition of hydrogen bromide to the C=C bond | -72.1 | -26.7 |
| [SiH3]C1C=CCOO1 + chlorine (ClCl) = [SiH3]C1(Cl)C=CCOO1 + hydrogen chloride (Cl) | chlorination of a saturated carbon | -133.9 | -131.0 |
| [SiH3]C1C=CCOO1 + hydrogen bromide (Br) = [SiH3]C1CC(Br)COO1 | addition of hydrogen bromide to the C=C bond | -74.0 | -28.6 |
| [SiH3]C1C=CCOO1 + bromine (BrBr) = [SiH3]C1OOCC(Br)C1Br | addition of bromine to the C=C bond | -118.9 | -70.9 |
| BrC(=CC1CO1)C1CC1 + hydrogen bromide (Br) = BrC(C1CC1)C(Br)C1CO1 | addition of hydrogen bromide to the C=C bond | -68.9 | -21.6 |
| BrC(=CC1CO1)C1CC1 + hydrogen chloride (Cl) = ClC(C1CO1)C(Br)C1CC1 | addition of hydrogen chloride to the C=C bond | -59.6 | -12.8 |
| BrC(=CC1CO1)C1CC1 + water (O) = OCC(O)C=C(Br)C1CC1 | opening of the epoxide with water | -90.9 | -45.9 |
| BrC(=CC1CO1)C1CC1 + methane (C) = C=C(Br)C1CC1 + methyloxirane (CC1CO1) | exchange of groups with methane | 19.3 | 11.6 |
| BrC(=CC1CO1)C1CC1 + hydrogen chloride (Cl) = ClC(=CC1CO1)C1CC1 + hydrogen bromide (Br) | exchange of bromine for chlorine | 5.2 | 5.1 |
| BrC(=CC1CO1)C1CC1 + hydrogen ([H][H]) = CCCC(Br)=CC1CO1 | opening of the three-membered ring with hydrogen | -152.9 | -119.7 |
| BrC(=CC1CO1)C1CC1 + hydrogen bromide (Br) = BrC(Br)(CC1CO1)C1CC1 | addition of hydrogen bromide to the C=C bond | -57.8 | -9.1 |
| BrC(=CC1CO1)C1CC1 + hydrogen ([H][H]) = CC(C)C(Br)=CC1CO1 | opening of the three-membered ring with hydrogen | -157.6 | -123.8 |